Electron affinities of radicals, computed (isolated molecules, 298.15 K, ±0.6 kcal/mol)

radical	anion	electron affinity (kcal/mol)
COP(=O)(OC)c1ncccc1C[O]	COP(=O)(OC)c1ncccc1C[O-]	55.4
[CH2]C(=O)OCNC(=O)OC[N+](=O)[O-]	[CH2-]C(=O)OCNC(=O)OC[N+](=O)[O-]	57.7
CC(=O)OC[N]C(=O)OC[N+](=O)[O-]	CC(=O)OC[N-]C(=O)OC[N+](=O)[O-]	85.3